# Calculated conformers of COC(=O)NC(=S)NCCO (isolated molecules, atoms numbered as in the SMILES, hydrogens last, from a machine-learned potential, ±0.004 eV)

conformer: shape | relative energy (eV)
1: C1-O2-C3-O4 0°; O2-C3-N5-C6 179°; C3-N5-C6-S7 -180°; N5-C6-N8-C9 180°; C6-N8-C9-C10 93°; hydrogen bond N8-H···O4 1.87 Å | 0.000
2: C1-O2-C3-O4 0°; O2-C3-N5-C6 180°; C3-N5-C6-S7 -179°; N5-C6-N8-C9 -178°; C6-N8-C9-C10 88°; hydrogen bond N8-H···O4 1.89 Å | 0.020
3: C1-O2-C3-O4 0°; O2-C3-N5-C6 179°; C3-N5-C6-S7 180°; N5-C6-N8-C9 -178°; C6-N8-C9-C10 -156°; hydrogen bond N8-H···O4 1.91 Å | 0.040
4: C1-O2-C3-O4 0°; O2-C3-N5-C6 -180°; C3-N5-C6-S7 -179°; N5-C6-N8-C9 -178°; C6-N8-C9-C10 -170°; hydrogen bond N8-H···O4 1.91 Å | 0.051
5: C1-O2-C3-O4 0°; O2-C3-N5-C6 -2°; C3-N5-C6-S7 -177°; N5-C6-N8-C9 -177°; C6-N8-C9-C10 -155° | 0.212